Computed electron affinities of radicals (gas phase, 298.15 K, machine-learned potential, ±2 kJ/mol)

radical	anion	electron affinity (kJ/mol)
[O]C(O)=CC(=O)C[N+](=O)[O-]	O=C(C=C([O-])O)C[N+](=O)[O-]	369.5
O=C1OC([S])CC1C(F)(F)F	O=C1OC([S-])CC1C(F)(F)F	306.2
O=C1OC(S)C[C]1C(F)(F)F	O=C1OC(S)C[C-]1C(F)(F)F	281.3